Reaction energies (calculated, isolated molecules, 298.15 K, ±0.6 kcal/mol)

| reaction | type | reaction enthalpy (kcal/mol) | Gibbs energy of reaction (kcal/mol) |
| --- | --- | --- | --- |
| N#CC(N)CB(O)O + C (methane) ⇌ CC#N (acetonitrile) + NCCB(O)O | exchange of groups with methane | -1.3 | -2.0 |
| N#CC(N)CB(O)O + ClCl (chlorine) ⇌ N#CC(N)C(Cl)B(O)O + Cl (hydrogen chloride) | chlorination of a saturated carbon | -28.8 | -28.3 |
| N#CC(N)CB(O)O + ClCl (chlorine) ⇌ N#CC(N)(Cl)CB(O)O + Cl (hydrogen chloride) | chlorination of a saturated carbon | -30.3 | -29.5 |
| N#CC(N)CB(O)O + O (water) ⇌ NC(=O)C(N)CB(O)O | addition of water to the C≡N bond | -23.4 | -11.9 |
| CC(=O)N1CCOC1 + ClCl (chlorine) ⇌ CC(=O)N1CCOC1Cl + Cl (hydrogen chloride) | chlorination of a saturated carbon | -35.6 | -34.9 |
| CC(=O)N1CCOC1 + ClCl (chlorine) ⇌ CC(=O)N1COCC1Cl + Cl (hydrogen chloride) | chlorination of a saturated carbon | -31.8 | -31.1 |
| CC(=O)N1CCOC1 + C (methane) ⇌ CC (ethane) + O=CN1CCOC1 | exchange of groups with methane | 9.0 | 8.3 |
| C=CCC(N)CCN + ClCl (chlorine) ⇌ C=CC(Cl)C(N)CCN + Cl (hydrogen chloride) | chlorination of a saturated carbon | -30.4 | -30.2 |
| C=CCC(N)CCN + Cl (hydrogen chloride) ⇌ NCCC(N)CCCCl | addition of hydrogen chloride to the C=C bond | -13.8 | -3.5 |
| C=CCC(N)CCN + O (water) ⇌ CC(O)CC(N)CCN | addition of water to the C=C bond | -13.0 | -1.5 |
| C=CCC(N)CCN + O (water) ⇌ NCCC(N)CCCO | addition of water to the C=C bond | -7.9 | 4.4 |
| C#CC(N)C(=O)OCS + [H][H] (hydrogen) ⇌ C=CC(N)C(=O)OCS | hydrogenation of the C#C bond to C=C | -43.9 | -34.9 |
| C#CC(N)C(=O)OCS + ClCl (chlorine) ⇌ C#CC(N)C(=O)OC(S)Cl + Cl (hydrogen chloride) | chlorination of a saturated carbon | -24.9 | -24.5 |
| C#CC(N)C(=O)OCS + O (water) ⇌ C#CC(N)C(=O)O + OCS | hydrolysis of the C(=O)-O bond | 3.4 | 1.6 |
| C#CC(N)C(=O)OCS + C (methane) ⇌ C#C (acetylene) + CC(N)C(=O)OCS | exchange of groups with methane | 1.8 | 1.8 |
| CC1CCN(O)CC1 + ClCl (chlorine) ⇌ CC1(Cl)CCN(O)CC1 + Cl (hydrogen chloride) | chlorination of a saturated carbon | -33.3 | -32.4 |
| CC1CCN(O)CC1 + ClCl (chlorine) ⇌ ON1CCC(CCl)CC1 + Cl (hydrogen chloride) | chlorination of a saturated carbon | -28.7 | -28.3 |
| N#CCc1ccno1 + ClCl (chlorine) ⇌ N#CC(Cl)c1ccno1 + Cl (hydrogen chloride) | chlorination of a saturated carbon | -20.3 | -19.7 |
| N#CCc1ccno1 + ClCl (chlorine) ⇌ N#CCc1oncc1Cl + Cl (hydrogen chloride) | chlorination of the aromatic ring | -23.0 | -22.5 |
| N#CCc1ccno1 + ClCl (chlorine) ⇌ N#CCc1cc(Cl)no1 + Cl (hydrogen chloride) | chlorination of the aromatic ring | -25.7 | -25.3 |
| N#CCc1ccno1 + O[N+](=O)[O-] (nitric acid) ⇌ N#CCc1cc([N+](=O)[O-])no1 + O (water) | nitration of the aromatic ring with nitric acid | -18.6 | -17.5 |